## Computed electron affinities of radicals (gas phase, 298.15 K, ±0.5 kcal/mol)

radical: anion; electron affinity (kcal/mol)
C#CC1CCCCC1[NH]: C#CC1CCCCC1[NH-]; 25.0
CC(=O)SCc1ccc([NH])cc1: CC(=O)SCc1ccc([NH-])cc1; 42.8
C=CCP(C)[N]CN1CC(N)SC1(Cl)C#N: C=CCP(C)[N-]CN1CC(N)SC1(Cl)C#N; 48.9
CC(C)(C)[C]1CCC(c2ccc(C#N)cc2)C1=O: CC(C)(C)[C-]1CCC(c2ccc(C#N)cc2)C1=O; 51.3
[CH2]C(=O)SCc1ccc(N)cc1: [CH2-]C(=O)SCc1ccc(N)cc1; 51.6
[CH2]S(=O)C(CC(C)(C)C)C(=O)O: [CH2-]S(=O)C(CC(C)(C)C)C(=O)O; 61.0
CC(C)(C)C1CC[C](c2ccc(C#N)cc2)C1=O: CC(C)(C)C1CC[C-](c2ccc(C#N)cc2)C1=O; 61.4
CS(=O)[C](CC(C)(C)C)C(=O)O: CS(=O)[C-](CC(C)(C)C)C(=O)O; 61.5
[C]#CC1CCCCC1N: [C-]#CC1CCCCC1N; 71.6
[NH]C(=O)c1ccc(Cc2ccccc2)nc1: [NH-]C(=O)c1ccc(Cc2ccccc2)nc1; 75.3
CS(=O)C(CC(C)(C)C)C([O])=O: CS(=O)C(CC(C)(C)C)C(=O)[O-]; 94.3